Bond dissociation enthalpies, calculated (isolated molecules, 298.15 K, ±0.02 eV):

CCOC(=O)NC[N+](=O)[O-]

bond,radicals formed,bond dissociation enthalpy (eV)
N-H,CCOC(=O)[N]C[N+](=O)[O-] + hydrogen atom ([H]),4.840
C-H,[CH2]COC(=O)NC[N+](=O)[O-] + hydrogen atom ([H]),4.469
C-O,CC[O] + O=[C]NC[N+](=O)[O-],4.463
C-N,CCO[C]=O + [NH]C[N+](=O)[O-],4.396
C-H,C[CH]OC(=O)NC[N+](=O)[O-] + hydrogen atom ([H]),4.276
C-N,CCOC([NH])=O + [CH2][N+](=O)[O-],4.237
C-O,ethyl radical ([CH2]C) + [O]C(=O)NC[N+](=O)[O-],4.022
C-C,methyl radical ([CH3]) + [CH2]OC(=O)NC[N+](=O)[O-],3.958
C-H,CCOC(=O)N[CH][N+](=O)[O-] + hydrogen atom ([H]),3.842
C-N,[CH2]NC(=O)OCC + O=[N+][O-],2.445

NCc1c[nH]c(CN)n1

bond,radicals formed,bond dissociation enthalpy (eV)
C-H,NCc1[c][nH]c(CN)n1 + hydrogen atom ([H]),5.209
C-C,NCc1c[nH][c]n1 + [CH2]N,4.481
C-C,[CH2]N + NCc1n[c]c[nH]1,4.419
N-H,[NH]Cc1c[nH]c(CN)n1 + hydrogen atom ([H]),4.336
N-H,[NH]Cc1nc(CN)c[nH]1 + hydrogen atom ([H]),4.328
N-H,NCC1=C[N]C(CN)=N1 + hydrogen atom ([H]),4.061
C-H,N[CH]c1nc(CN)c[nH]1 + hydrogen atom ([H]),3.661
C-H,N[CH]c1c[nH]c(CN)n1 + hydrogen atom ([H]),3.554
C-N,[CH2]c1nc(CN)c[nH]1 + amino radical ([NH2]),3.252
C-N,amino radical ([NH2]) + [CH2]c1c[nH]c(CN)n1,3.237

COCSCCl

bond,radicals formed,bond dissociation enthalpy (eV)
C-H,[CH2]OCSCCl + hydrogen atom ([H]),4.219
C-H,COCS[CH]Cl + hydrogen atom ([H]),4.081
C-H,CO[CH]SCCl + hydrogen atom ([H]),4.077
C-O,methyl radical ([CH3]) + [O]CSCCl,3.681
C-O,methoxy radical (C[O]) + [CH2]SCCl,3.508
C-Cl,[CH2]SCOC + chlorine atom ([Cl]),3.336
C-S,[CH2]OC + [S]CCl,3.188
C-S,COC[S] + [CH2]Cl,3.125

C=CCc1cccc(Cc2ccc(Cl)cc2)c1

bond,radicals formed,bond dissociation enthalpy (eV)
C-H,C=CCc1cccc(Cc2c[c]c(Cl)cc2)c1 + hydrogen atom ([H]),4.952
C-H,C=CCc1[c]ccc(Cc2ccc(Cl)cc2)c1 + hydrogen atom ([H]),4.901
C-H,C=CCc1[c]c(Cc2ccc(Cl)cc2)ccc1 + hydrogen atom ([H]),4.900
C-H,C=CCc1cc[c]c(Cc2ccc(Cl)cc2)c1 + hydrogen atom ([H]),4.894
C-H,C=CCc1cccc(Cc2[c]cc(Cl)cc2)c1 + hydrogen atom ([H]),4.893
C-H,C=CCc1c[c]cc(Cc2ccc(Cl)cc2)c1 + hydrogen atom ([H]),4.878
C-H,[CH]=CCc1cccc(Cc2ccc(Cl)cc2)c1 + hydrogen atom ([H]),4.838
C-H,C=[C]Cc1cccc(Cc2ccc(Cl)cc2)c1 + hydrogen atom ([H]),4.673
C-Cl,C=CCc1cccc(Cc2cc[c]cc2)c1 + chlorine atom ([Cl]),4.216
C-C,[CH2]c1cccc(CC=C)c1 + Clc1cc[c]cc1,3.970
C-C,C=CCc1c[c]ccc1 + [CH2]c1ccc(Cl)cc1,3.926
C-C,vinyl radical ([CH]=C) + [CH2]c1cccc(Cc2ccc(Cl)cc2)c1,3.835
C-C,allyl radical ([CH2]C=C) + Clc1ccc(Cc2c[c]ccc2)cc1,3.833
C-H,C=CCc1cccc([CH]c2ccc(Cl)cc2)c1 + hydrogen atom ([H]),3.588
C-H,C=C[CH]c1cccc(Cc2ccc(Cl)cc2)c1 + hydrogen atom ([H]),3.526

CCC[SiH2][N+](=O)[O-]

bond,radicals formed,bond dissociation enthalpy (eV)
C-H,[CH2]CC[SiH2][N+](=O)[O-] + hydrogen atom ([H]),4.418
C-H,CC[CH][SiH2][N+](=O)[O-] + hydrogen atom ([H]),4.205
C-H,C[CH]C[SiH2][N+](=O)[O-] + hydrogen atom ([H]),4.199
Si-H,CCC[SiH][N+](=O)[O-] + hydrogen atom ([H]),4.044
C-Si,[CH2]CC + O=[N+]([O-])[SiH2],3.933
C-C,methyl radical ([CH3]) + [CH2]C[SiH2][N+](=O)[O-],3.801
C-C,ethyl radical ([CH2]C) + [CH2][SiH2][N+](=O)[O-],3.768
N-Si,CCC[SiH2] + O=[N+][O-],2.983

CNC(=O)CC(N)=O

bond,radicals formed,bond dissociation enthalpy (eV)
N-H,CNC(=O)CC([NH])=O + hydrogen atom ([H]),4.965
N-H,C[N]C(=O)CC(N)=O + hydrogen atom ([H]),4.732
C-N,CNC(=O)C[C]=O + amino radical ([NH2]),4.399
C-N,C[NH] + NC(=O)C[C]=O,4.323
C-N,methyl radical ([CH3]) + [NH]C(=O)CC(N)=O,4.222
C-H,[CH2]NC(=O)CC(N)=O + hydrogen atom ([H]),4.063
C-H,CNC(=O)[CH]C(N)=O + hydrogen atom ([H]),4.034
C-C,CN[C]=O + [CH2]C(N)=O,3.769
C-C,[CH2]C(=O)NC + N[C]=O,3.746

N#CCOc1cccc(S)c1

bond,radicals formed,bond dissociation enthalpy (eV)
C-H,N#CCOc1cc[c]c(S)c1 + hydrogen atom ([H]),4.943
C-H,N#CCOc1[c]ccc(S)c1 + hydrogen atom ([H]),4.914
C-C,[C]#N + [CH2]Oc1cccc(S)c1,4.903
C-H,N#CCOc1c[c]cc(S)c1 + hydrogen atom ([H]),4.894
C-H,N#CCOc1[c]c(S)ccc1 + hydrogen atom ([H]),4.887
C-O,N#CC[O] + Sc1c[c]ccc1,4.436
C-H,N#C[CH]Oc1cccc(S)c1 + hydrogen atom ([H]),3.849
C-S,N#CCOc1c[c]ccc1 + sulfanyl radical ([SH]),3.806
S-H,N#CCOc1cccc([S])c1 + hydrogen atom ([H]),3.502
C-O,[CH2]C#N + [O]c1cccc(S)c1,2.370

C#CCN=CCSC

bond,radicals formed,bond dissociation enthalpy (eV)
C-H,[C]#CCN=CCSC + hydrogen atom ([H]),5.785
C-C,[C]#C + [CH2]N=CCSC,4.811
C-H,C#CCN=[C]CSC + hydrogen atom ([H]),4.282
C-H,C#CCN=CCS[CH2] + hydrogen atom ([H]),4.100
C-C,[CH]=NCC#C + [CH2]SC,3.666
C-H,C#CCN=C[CH]SC + hydrogen atom ([H]),3.604
C-H,C#C[CH]N=CCSC + hydrogen atom ([H]),3.467
C-S,C#CCN=CC[S] + methyl radical ([CH3]),3.273
C-S,C#CCN=C[CH2] + C[S],2.758
C-N,C#C[CH2] + CSCC=[N],2.703